Acidities, calculated (isolated molecules, 298.15 K, ±2 kJ/mol)

**C#Cc1nsnc1SC**

ion formed	atom	deprotonation enthalpy (kJ/mol)
[C-]#Cc1nsnc1SC	C	1508

**CC(C)C(C)(C)CC(N)=O**

ion formed	atom	deprotonation enthalpy (kJ/mol)
CC(C)C(C)(C)CC([NH-])=O	N	1496
CC(C)C(C)(C)[CH-]C(N)=O	C	1556

**Nc1cc([N+](=O)[O-])no1**

ion formed	atom	deprotonation enthalpy (kJ/mol)
[NH-]c1cc([N+](=O)[O-])no1	N	1407